Computed conformers (isolated molecules, atoms numbered as in the SMILES, hydrogens last, ±0.4 kJ/mol)

**C/N=C(\CO)CC(C)(C)C**

| conformer | shape | energy above the lowest (kJ/mol) |
| --- | --- | --- |
| 1 | N2-C3-C4-O5 -171°; C3-C4-O5-H16 -71°; N2-C3-C6-C7 -89°; C3-C6-C7-C8 60° | 0.00 |
| 2 | N2-C3-C4-O5 -59°; C3-C4-O5-H16 -56°; N2-C3-C6-C7 -93°; C3-C6-C7-C8 -56° | 3.07 |
| 3 | N2-C3-C4-O5 111°; C3-C4-O5-H16 -59°; N2-C3-C6-C7 83°; C3-C6-C7-C8 -67° | 4.37 |
| 4 | N2-C3-C4-O5 64°; C3-C4-O5-H16 177°; N2-C3-C6-C7 94°; C3-C6-C7-C8 57° | 5.12 |
| 5 | N2-C3-C4-O5 -61°; C3-C4-O5-H16 -57°; N2-C3-C6-C7 0°; C3-C6-C7-C8 -62° | 6.58 |

**C/N=C(/CO)CC(C)C**

| conformer | shape | energy above the lowest (kJ/mol) |
| --- | --- | --- |
| 1 | N2-C3-C4-O5 3°; C3-C4-O5-H15 -3°; N2-C3-C6-C7 -72°; C3-C6-C7-C8 -58°; hydrogen bond O5-H···N2 1.96 Å | 0.00 |
| 2 | N2-C3-C4-O5 -1°; C3-C4-O5-H15 0°; N2-C3-C6-C7 -112°; C3-C6-C7-C8 59°; hydrogen bond O5-H···N2 1.95 Å | 3.08 |
| 3 | N2-C3-C4-O5 6°; C3-C4-O5-H15 -6°; N2-C3-C6-C7 -89°; C3-C6-C7-C8 -60°; hydrogen bond O5-H···N2 1.95 Å | 7.27 |

**C/N=C(/CO)CCCO**

| conformer | shape | energy above the lowest (kJ/mol) |
| --- | --- | --- |
| 1 | N2-C3-C4-O5 3°; C3-C4-O5-H15 -4°; N2-C3-C6-C7 -73°; C3-C6-C7-C8 -57°; C6-C7-C8-O9 -60°; hydrogen bond O5-H···N2 1.97 Å | 0.00 |
| 2 | N2-C3-C4-O5 -2°; C3-C4-O5-H15 3°; N2-C3-C6-C7 113°; C3-C6-C7-C8 -60°; C6-C7-C8-O9 -62°; hydrogen bond O5-H···N2 1.94 Å | 1.98 |
| 3 | N2-C3-C4-O5 4°; C3-C4-O5-H15 -4°; N2-C3-C6-C7 -89°; C3-C6-C7-C8 180°; C6-C7-C8-O9 60°; hydrogen bond O5-H···N2 1.97 Å | 3.97 |
| 4 | N2-C3-C4-O5 -5°; C3-C4-O5-H15 5°; N2-C3-C6-C7 90°; C3-C6-C7-C8 178°; C6-C7-C8-O9 -61°; hydrogen bond O5-H···N2 1.97 Å | 5.27 |
| 5 | N2-C3-C4-O5 4°; C3-C4-O5-H15 -4°; N2-C3-C6-C7 -88°; C3-C6-C7-C8 -179°; C6-C7-C8-O9 179°; hydrogen bond O5-H···N2 1.97 Å | 6.94 |

**C/N=C(\CO)CCCO**

| conformer | shape | energy above the lowest (kJ/mol) |
| --- | --- | --- |
| 1 | N2-C3-C4-O5 168°; C3-C4-O5-H15 -63°; N2-C3-C6-C7 -76°; C3-C6-C7-C8 -82°; C6-C7-C8-O9 62°; hydrogen bond O5-H···O9 1.90 Å | 0.00 |
| 2 | N2-C3-C4-O5 -64°; C3-C4-O5-H15 -48°; N2-C3-C6-C7 59°; C3-C6-C7-C8 69°; C6-C7-C8-O9 -60°; hydrogen bond O5-H···O9 1.96 Å | 0.50 |
| 3 | N2-C3-C4-O5 -114°; C3-C4-O5-H15 65°; N2-C3-C6-C7 -87°; C3-C6-C7-C8 82°; C6-C7-C8-O9 -67°; hydrogen bond O9-H···N2 1.98 Å | 5.59 |
| 4 | N2-C3-C4-O5 -59°; C3-C4-O5-H15 -61°; N2-C3-C6-C7 -106°; C3-C6-C7-C8 76°; C6-C7-C8-O9 -66°; hydrogen bond O9-H···N2 2.20 Å | 8.62 |
| 5 | N2-C3-C4-O5 -101°; C3-C4-O5-H15 59°; N2-C3-C6-C7 -114°; C3-C6-C7-C8 51°; C6-C7-C8-O9 -77° | 13.54 |

**C/N=C(/CO)CCF**

| conformer | shape | energy above the lowest (kJ/mol) |
| --- | --- | --- |
| 1 | N2-C3-C4-O5 3°; C3-C4-O5-H14 -4°; N2-C3-C6-C7 -80°; C3-C6-C7-F8 -178°; hydrogen bond O5-H···N2 1.97 Å | 0.00 |
| 2 | N2-C3-C4-O5 1°; C3-C4-O5-H14 -1°; N2-C3-C6-C7 -88°; C3-C6-C7-F8 -65°; hydrogen bond O5-H···N2 1.98 Å | 2.86 |
| 3 | N2-C3-C4-O5 -1°; C3-C4-O5-H14 1°; N2-C3-C6-C7 87°; C3-C6-C7-F8 65°; hydrogen bond O5-H···N2 1.98 Å | 2.87 |

**C/N=C(\CO)CCF**

| conformer | shape | energy above the lowest (kJ/mol) |
| --- | --- | --- |
| 1 | N2-C3-C4-O5 174°; C3-C4-O5-H14 66°; N2-C3-C6-C7 95°; C3-C6-C7-F8 62° | 0.00 |
| 2 | N2-C3-C4-O5 -77°; C3-C4-O5-H14 -66°; N2-C3-C6-C7 98°; C3-C6-C7-F8 61° | 6.25 |
| 3 | N2-C3-C4-O5 -57°; C3-C4-O5-H14 -60°; N2-C3-C6-C7 -2°; C3-C6-C7-F8 180° | 11.85 |
| 4 | N2-C3-C4-O5 -122°; C3-C4-O5-H14 66°; N2-C3-C6-C7 -77°; C3-C6-C7-F8 -61° | 12.92 |
| 5 | N2-C3-C4-O5 -141°; C3-C4-O5-H14 72°; N2-C3-C6-C7 -129°; C3-C6-C7-F8 56° | 13.54 |